**Calculated proton affinities (isolated molecules, 298.15 K, machine-learned potential, ±3 kJ/mol)**

COc1cccc(C=CCC(C)=O)c1:

| ion formed | atom | proton affinity (kJ/mol) |
| --- | --- | --- |
| COc1cccc(C=CCC(C)=[OH+])c1 | O | 863.8 |
| C[OH+]c1cccc(C=CCC(C)=O)c1 | O | 834.6 |

CNc1ccncc1C(=O)NC1(S(N)(=O)=O)CCNO1:

| ion formed | atom | proton affinity (kJ/mol) |
| --- | --- | --- |
| CNc1cc[nH+]cc1C(=O)NC1(S(N)(=O)=O)CCNO1 | N | 984.9 |
| CNc1ccncc1C(=O)NC1(S(N)(=O)=O)CC[NH2+]O1 | N | 928.1 |
| CNc1ccncc1C(=[OH+])NC1(S(N)(=O)=O)CCNO1 | O | 919.3 |
| C[NH2+]c1ccncc1C(=O)NC1(S(N)(=O)=O)CCNO1 | N | 909.3 |